Calculated conformers of COC(=O)O[C@@H](C1CCCCC1)[P@@](C)CC(F)F (isolated molecules, atoms numbered as in the SMILES, hydrogens last, ±0.4 kJ/mol):

conformer: shape | ΔE (kJ/mol)
- 1: C1-O2-C3-O4 0°; O2-C3-O5-C6 -180°; C3-O5-C6-C7 125°; O5-C6-C7-C8 -58°; O5-C6-P13-C14 -53°; C6 on C7 equatorial | 0.0
- 2: C1-O2-C3-O4 -1°; O2-C3-O5-C6 179°; C3-O5-C6-C7 120°; O5-C6-C7-C8 -67°; O5-C6-P13-C14 62°; C6 on C7 equatorial | 8.2
- 3: C1-O2-C3-O4 0°; O2-C3-O5-C6 -179°; C3-O5-C6-C7 142°; O5-C6-C7-C8 -63°; O5-C6-P13-C14 -13°; C6 on C7 equatorial | 8.3
- 4: C1-O2-C3-O4 0°; O2-C3-O5-C6 -180°; C3-O5-C6-C7 121°; O5-C6-C7-C8 57°; O5-C6-P13-C14 71°; C6 on C7 equatorial | 15.8
- 5: C1-O2-C3-O4 -4°; O2-C3-O5-C6 -7°; C3-O5-C6-C7 87°; O5-C6-C7-C8 -166°; O5-C6-P13-C14 -31°; C6 on C7 equatorial | 18.7